Distorted molecules, computed positions (Å), relaxed positions (Å), forces (kcal/mol/Å, ±0.2) and work on the way back, half of force times distance (kcal/mol). Atoms in the order of the SMILES, hydrogens last

COP(=O)(OC)OCC(=O)NCCl

24
positions, relaxed positions, forces, work
C 2.200 -0.180 -0.582 2.177 -0.195 -0.545 -37.1 11.2 35.3 1.0
O 0.971 -0.054 -1.330 0.972 -0.056 -1.321 0.7 11.5 0.6 0.0
P 0.043 1.208 -1.039 0.044 1.192 -1.055 -29.7 -61.4 -5.9 0.5
O 0.711 2.433 -0.791 0.738 2.441 -0.795 29.0 48.5 12.5 0.6
O -0.917 1.130 -2.269 -0.932 1.126 -2.281 -4.8 1.4 -8.7 0.1
C -0.410 1.569 -3.546 -0.440 1.549 -3.563 -33.9 -19.5 -17.6 0.9
O -0.928 0.793 0.158 -0.908 0.784 0.137 4.4 1.1 -6.7 0.1
C -1.607 -0.474 0.186 -1.559 -0.487 0.167 103.3 -24.8 -9.8 2.7
C -1.224 -1.275 1.438 -1.236 -1.234 1.446 13.4 132.6 -8.9 2.6
O -1.601 -2.350 1.629 -1.612 -2.377 1.599 -31.2 -112.2 11.2 1.5
N -0.577 -0.498 2.374 -0.537 -0.526 2.375 21.4 -21.0 22.8 0.7
C -0.037 -1.172 3.553 -0.038 -1.155 3.540 -11.7 15.4 -24.3 0.3
Cl 1.643 -1.751 3.338 1.656 -1.743 3.322 2.8 0.2 -2.2 0.0
H 2.741 0.759 -0.545 2.725 0.744 -0.542 1.6 -0.1 -3.2 0.0
H 2.731 -0.972 -1.007 2.758 -0.975 -1.024 21.2 -21.4 -19.4 0.5
H 1.909 -0.500 0.436 1.936 -0.494 0.473 9.5 6.8 -6.5 0.0
H 0.299 0.843 -3.938 0.309 0.847 -3.922 4.4 2.9 4.1 0.1
H -0.006 2.548 -3.446 -0.015 2.546 -3.484 10.4 14.8 -0.5 -0.1
H -1.282 1.585 -4.252 -1.294 1.556 -4.229 17.6 1.5 19.0 0.1
H -1.251 -1.100 -0.642 -1.251 -1.115 -0.666 -5.7 4.5 0.5 0.0
H -2.596 -0.327 0.093 -2.634 -0.328 0.115 -80.4 11.6 -0.8 1.5
H -0.186 0.396 2.092 -0.213 0.391 2.118 -4.9 -10.2 2.2 0.1
H -0.629 -2.039 3.801 -0.641 -2.028 3.759 -3.9 -1.3 -4.7 0.1
H -0.031 -0.481 4.366 -0.007 -0.465 4.374 3.6 8.1 10.9 0.2

Sum of the work: 13.5 kcal/mol. Energy above the relaxed shape: 13.0 kcal/mol

N=C(Cc1ccc(Cl)cc1)OCOC(F)(F)F

26
positions, relaxed positions, forces, work
N -1.258 -0.462 -0.646 -1.266 -0.429 -0.668 14.0 60.9 0.1 0.9
C -0.463 0.546 -0.388 -0.472 0.513 -0.374 -35.8 -66.2 0.6 1.3
C 0.932 0.454 0.135 0.945 0.451 0.140 4.6 24.3 11.0 0.0
C 1.441 -0.917 0.312 1.457 -0.951 0.292 11.5 -38.4 0.7 0.7
C 2.101 -1.566 -0.742 2.092 -1.595 -0.769 -7.0 -2.2 -11.4 0.2
C 2.536 -2.891 -0.670 2.535 -2.906 -0.650 -7.8 1.4 37.0 0.4
C 2.341 -3.586 0.534 2.335 -3.581 0.546 -10.0 22.3 9.2 0.1
Cl 2.859 -5.223 0.712 2.883 -5.213 0.705 0.4 1.2 -2.0 0.0
C 1.708 -2.947 1.635 1.704 -2.964 1.618 4.5 -26.6 -10.9 0.3
C 1.252 -1.649 1.509 1.268 -1.652 1.482 10.5 9.9 -22.9 0.4
O -0.885 1.810 -0.492 -0.856 1.801 -0.505 26.9 0.9 -0.7 0.4
C -2.169 1.964 -0.979 -2.176 1.970 -0.983 -3.4 31.6 -5.7 0.1
O -2.395 3.368 -1.117 -2.377 3.354 -1.130 19.5 -6.7 -9.4 0.3
C -2.869 4.005 -0.041 -2.913 3.981 -0.067 -55.4 -1.6 -26.9 1.6
F -2.194 3.819 1.052 -2.218 3.787 1.054 9.4 -1.8 17.2 -0.1
F -2.966 5.309 -0.306 -2.945 5.273 -0.329 7.9 -15.9 3.5 0.3
F -4.161 3.553 0.163 -4.161 3.569 0.179 22.4 11.3 10.7 0.2
H -0.811 -1.350 -0.510 -0.816 -1.326 -0.514 10.5 -5.3 3.4 -0.1
H 1.567 0.989 -0.569 1.570 1.023 -0.548 2.7 4.9 2.8 0.1
H 0.958 0.988 1.105 0.971 0.981 1.093 0.6 -0.9 -11.9 0.1
H 2.213 -1.088 -1.718 2.246 -1.065 -1.701 0.4 4.1 10.0 0.1
H 3.041 -3.366 -1.475 3.029 -3.403 -1.472 4.7 -5.3 -12.6 0.1
H 1.526 -3.538 2.545 1.560 -3.504 2.542 4.5 10.5 -10.7 0.3
H 0.775 -1.166 2.330 0.776 -1.167 2.316 -7.6 4.3 11.5 -0.1
H -2.295 1.516 -1.940 -2.279 1.527 -1.968 0.7 -2.1 -14.7 0.2
H -2.841 1.548 -0.296 -2.892 1.528 -0.293 -28.7 -14.5 22.3 0.9

Sum of the work: 8.8 kcal/mol. Energy above the relaxed shape: 8.8 kcal/mol

c1ccc(OCc2cccc([C@@H]3CO3)c2)cc1

31
positions, relaxed positions, forces, work
C -2.991 -2.112 -1.737 -2.977 -2.116 -1.738 55.3 -15.4 -2.2 0.4
C -1.598 -2.326 -1.646 -1.604 -2.298 -1.660 -2.8 -2.2 -42.6 0.3
C -0.907 -2.043 -0.501 -0.908 -2.025 -0.483 -19.7 11.4 35.9 0.4
C -1.601 -1.575 0.648 -1.608 -1.564 0.628 -22.4 2.2 -22.4 0.3
O -1.029 -1.235 1.834 -1.040 -1.270 1.835 -26.8 -3.3 -10.7 0.2
C 0.325 -1.425 1.925 0.362 -1.433 1.960 31.9 -2.7 59.0 1.6
C 1.142 -0.425 1.220 1.159 -0.401 1.202 23.3 6.2 -20.3 0.5
C 2.439 -0.695 0.742 2.446 -0.701 0.763 -3.1 0.8 12.3 0.1
C 3.194 0.296 0.122 3.199 0.260 0.095 21.5 -40.5 -5.1 0.9
C 2.687 1.536 -0.135 2.668 1.520 -0.148 -25.9 20.5 -8.5 0.1
C 1.374 1.820 0.229 1.378 1.823 0.280 -7.1 -55.2 35.0 0.8
C 0.766 3.112 -0.032 0.776 3.151 0.003 -7.0 23.2 13.2 0.6
C 0.785 3.736 -1.351 0.775 3.721 -1.349 18.0 -22.8 -16.1 0.1
O 1.712 4.166 -0.342 1.673 4.205 -0.351 -18.0 -0.9 -6.7 0.4
C 0.626 0.809 0.970 0.634 0.865 0.962 -1.8 73.6 -29.2 2.2
C -2.985 -1.377 0.569 -2.989 -1.379 0.559 32.9 -22.4 -50.8 0.2
C -3.641 -1.660 -0.647 -3.665 -1.653 -0.619 -55.8 22.2 41.9 1.3
H -3.455 -2.342 -2.646 -3.504 -2.327 -2.657 -19.2 -3.5 -23.8 0.6
H -1.036 -2.640 -2.573 -1.054 -2.650 -2.522 -15.2 6.0 28.3 0.8
H 0.137 -2.124 -0.443 0.163 -2.153 -0.456 27.4 -5.3 -4.4 0.5
H 0.641 -2.406 1.637 0.657 -2.440 1.654 -0.1 -20.2 -6.1 0.3
H 0.532 -1.347 3.033 0.549 -1.340 3.029 -1.8 -2.6 -23.7 0.0
H 2.877 -1.670 0.922 2.861 -1.684 0.943 -0.4 -0.1 -2.2 0.0
H 4.187 0.017 -0.255 4.200 0.024 -0.237 -9.2 5.9 7.5 0.0
H 3.238 2.279 -0.679 3.248 2.279 -0.656 6.4 3.9 -0.2 0.0
H -0.022 3.403 0.685 -0.018 3.454 0.675 9.2 -0.8 -12.0 0.1
H 1.234 3.149 -2.185 1.240 3.152 -2.145 -6.4 12.1 16.6 0.3
H 0.002 4.404 -1.649 -0.005 4.413 -1.639 -3.9 11.1 1.8 0.1
H -0.382 1.123 1.290 -0.371 1.094 1.298 12.1 -12.0 -2.1 0.2
H -3.488 -1.009 1.390 -3.508 -1.022 1.437 -23.8 15.3 35.9 1.0
H -4.758 -1.490 -0.693 -4.735 -1.507 -0.663 32.4 -4.6 1.8 0.4

Sum of the work: 14.8 kcal/mol. Energy above the relaxed shape: 14.7 kcal/mol